**Reaction thermochemistry (calculated, gas phase, 298.15 K, ±0.9 kcal/mol)**

reaction,ΔH (kcal/mol),ΔG (kcal/mol),log10 K
CC(=O)Nc1cc(C#N)cc(C(N)=O)c1 + O ⇌ CC(=O)Nc1cc(C#N)cc(C(=O)O)c1 + N,0.6,0.8,-0.6
CC(=O)Nc1cc(C#N)cc(C(N)=O)c1 + ClCl ⇌ CC(=O)Nc1cc(C#N)cc(C(N)=O)c1Cl + Cl,-25.2,-24.6,18.0
CC(=O)Nc1cc(C#N)cc(C(N)=O)c1 + O[N+](=O)[O-] ⇌ CC(=O)Nc1cc(C#N)c([N+](=O)[O-])c(C(N)=O)c1 + O,-19.9,-18.3,13.4
CC(=O)Nc1cc(C#N)cc(C(N)=O)c1 + ClCl ⇌ CC(=O)Nc1cc(C#N)c(Cl)c(C(N)=O)c1 + Cl,-24.5,-23.8,17.5
CC(=O)Nc1cc(C#N)cc(C(N)=O)c1 + O[N+](=O)[O-] ⇌ CC(=O)Nc1cc(C#N)cc(C(N)=O)c1[N+](=O)[O-] + O,-22.6,-20.6,15.1
CC(=O)Nc1cc(C#N)cc(C(N)=O)c1 + O ⇌ CC(=O)O + N#Cc1cc(N)cc(C(N)=O)c1,0.6,-0.7,0.5
CC(=O)Nc1cc(C#N)cc(C(N)=O)c1 + C ⇌ CC + N#Cc1cc(NC=O)cc(C(N)=O)c1,9.2,9.0,-6.6
CC(=O)Nc1cc(C#N)cc(C(N)=O)c1 + O ⇌ CC(=O)Nc1cc(C(N)=O)cc(C(N)=O)c1,-19.9,-8.5,6.3
CC(=O)Nc1cc(C(=O)O)cc(S(C)(=O)=O)c1 + O ⇌ CC(=O)O + CS(=O)(=O)c1cc(N)cc(C(=O)O)c1,0.3,-1.1,0.8
CC(=O)Nc1cc(C(=O)O)cc(S(C)(=O)=O)c1 + CO ⇌ COC(=O)c1cc(NC(C)=O)cc(S(C)(=O)=O)c1 + O,-5.4,-4.1,3.0
CC(=O)Nc1cc(C(=O)O)cc(S(C)(=O)=O)c1 + CN ⇌ CNC(=O)c1cc(NC(C)=O)cc(S(C)(=O)=O)c1 + O,-7.3,-6.7,4.9
CC(=O)Nc1cc(C(=O)O)cc(S(C)(=O)=O)c1 ⇌ CC(=O)Nc1cccc(S(C)(=O)=O)c1 + O=C=O,-5.2,-16.0,11.7
CC(=O)Nc1cc(C(=O)O)cc(S(C)(=O)=O)c1 + O[N+](=O)[O-] ⇌ CC(=O)Nc1cc(C(=O)O)c([N+](=O)[O-])c(S(C)(=O)=O)c1 + O,-17.8,-15.8,11.6
CC(=O)Nc1cc(C(=O)O)cc(S(C)(=O)=O)c1 + O[N+](=O)[O-] ⇌ CC(=O)Nc1cc(S(C)(=O)=O)cc(C(=O)O)c1[N+](=O)[O-] + O,-21.3,-19.3,14.2
CC(=O)Nc1cc(C(=O)O)cc(S(C)(=O)=O)c1 + C ⇌ CC(=O)Nc1cc(C)cc(S(C)(=O)=O)c1 + O=CO,8.2,5.5,-4.0
CC(=O)Nc1cc(C(=O)O)cc(S(C)(=O)=O)c1 + ClCl ⇌ CC(=O)Nc1cc(C(=O)O)cc(S(=O)(=O)CCl)c1 + Cl,-22.9,-22.0,16.1
CC(=O)Nc1cc(C(C)(C)C)cc(C(C)(C)C)c1 + ClCl ⇌ CC(=O)Nc1cc(C(C)(C)C)c(Cl)c(C(C)(C)C)c1 + Cl,-19.4,-18.4,13.5
CC(=O)Nc1cc(C(C)(C)C)cc(C(C)(C)C)c1 + ClCl ⇌ CC(=O)Nc1cc(C(C)(C)C)cc(C(C)(C)CCl)c1 + Cl,-29.0,-28.1,20.6
CC(=O)Nc1cc(C(C)(C)C)cc(C(C)(C)C)c1 + O[N+](=O)[O-] ⇌ CC(=O)Nc1cc(C(C)(C)C)c([N+](=O)[O-])c(C(C)(C)C)c1 + O,-18.7,-16.3,12.0
CC(=O)Nc1cc(C(C)(C)C)cc(C(C)(C)C)c1 + O ⇌ CC(=O)O + CC(C)(C)c1cc(N)cc(C(C)(C)C)c1,2.1,0.6,-0.5
CC(=O)Nc1cc(C(C)(C)C)cc(C(C)(C)C)c1 + C ⇌ CC + CC(C)(C)c1cc(NC=O)cc(C(C)(C)C)c1,8.5,8.3,-6.1
CC(=O)Nc1cc(C(C)(C)C)cc(C(C)(C)C)c1 + ClCl ⇌ CC(C)(C)c1cc(NC(=O)CCl)cc(C(C)(C)C)c1 + Cl,-27.3,-26.0,19.0
CC(=O)Nc1cc(C(C)(C)C)cc(C(C)(C)C)c1 + ClCl ⇌ CC(=O)Nc1cc(C(C)(C)C)cc(C(C)(C)C)c1Cl + Cl,-26.2,-25.3,18.5
CC(=O)Nc1cc(C(C)(C)C)cc(C(C)(C)C)c1 + O[N+](=O)[O-] ⇌ CC(=O)Nc1cc(C(C)(C)C)cc(C(C)(C)C)c1[N+](=O)[O-] + O,-23.9,-22.0,16.1
CC(=O)Nc1cc(C(C)=O)cc(N(C)C)c1 + ClCl ⇌ CC(=O)Nc1cc(C(C)=O)cc(N(C)CCl)c1 + Cl,-32.7,-31.9,23.4
CC(=O)Nc1cc(C(C)=O)cc(N(C)C)c1 + O[N+](=O)[O-] ⇌ CC(=O)Nc1cc(C(C)=O)cc(N(C)C)c1[N+](=O)[O-] + O,-24.2,-21.9,16.1
CC(=O)Nc1cc(C(C)=O)cc(N(C)C)c1 + CO ⇌ COC(C)(O)c1cc(NC(C)=O)cc(N(C)C)c1,-4.8,8.5,-6.3
CC(=O)Nc1cc(C(C)=O)cc(N(C)C)c1 + C#N ⇌ CC(=O)Nc1cc(N(C)C)cc(C(C)(O)C#N)c1,-8.4,3.1,-2.3
CC(=O)Nc1cc(C(C)=O)cc(N(C)C)c1 + O[N+](=O)[O-] ⇌ CC(=O)Nc1cc(N(C)C)cc(C(C)=O)c1[N+](=O)[O-] + O,-27.7,-26.3,19.3
CC(=O)Nc1cc(C(C)=O)cc(N(C)C)c1 + C ⇌ CC + CC(=O)Nc1cc(C=O)cc(N(C)C)c1,8.8,7.8,-5.7
CC(=O)Nc1cc(C(C)=O)cc(N(C)C)c1 + ClCl ⇌ CC(=O)Nc1cc(C(C)=O)cc(N(C)C)c1Cl + Cl,-27.6,-26.2,19.2
CC(=O)Nc1cc(C(C)C)cc([N+](=O)[O-])c1 + ClCl ⇌ CC(=O)Nc1cc([N+](=O)[O-])cc(C(C)(C)Cl)c1 + Cl,-30.4,-29.0,21.3
CC(=O)Nc1cc(C(C)C)cc([N+](=O)[O-])c1 + ClCl ⇌ CC(=O)Nc1cc([N+](=O)[O-])cc(C(C)C)c1Cl + Cl,-27.8,-27.1,19.8
CC(=O)Nc1cc(C(C)C)cc([N+](=O)[O-])c1 + C ⇌ CC(=O)Nc1cc(C)cc([N+](=O)[O-])c1 + CCC,4.2,1.7,-1.2
CC(=O)Nc1cc(C(C)C)cc([N+](=O)[O-])c1 + C ⇌ CC + CCc1cc(NC(C)=O)cc([N+](=O)[O-])c1,4.1,2.8,-2.1
CC(=O)Nc1cc(C(C)C)cc([N+](=O)[O-])c1 + O[N+](=O)[O-] ⇌ CC(=O)Nc1cc([N+](=O)[O-])cc(C(C)C)c1[N+](=O)[O-] + O,-24.4,-22.5,16.5
CC(=O)Nc1cc(C(C)C)cc([N+](=O)[O-])c1 + ClCl ⇌ CC(C)c1cc(NC(=O)CCl)cc([N+](=O)[O-])c1 + Cl,-26.6,-25.3,18.5
CC(=O)Nc1cc(C(C)C)cc([N+](=O)[O-])c1 + 3 [H][H] ⇌ CC(=O)Nc1cc(N)cc(C(C)C)c1 + 2 O,-109.2,-106.0,77.7
CC(=O)Nc1cc(C(C)C)cc([N+](=O)[O-])c1 + ClCl ⇌ CC(=O)Nc1cc(C(C)C)c(Cl)c([N+](=O)[O-])c1 + Cl,-20.5,-20.2,14.8
CC(=O)Nc1cc(C)cc(C=O)c1 + ClCl ⇌ CC(=O)Nc1cc(C=O)cc(CCl)c1 + Cl,-26.6,-25.6,18.8
CC(=O)Nc1cc(C)cc(C=O)c1 + [H][H] ⇌ CC(=O)Nc1cc(C)cc(CO)c1,-13.5,-5.2,3.8
CC(=O)Nc1cc(C)cc(C=O)c1 + NO ⇌ CC(=O)Nc1cc(C)cc(C=NO)c1 + O,-12.3,-11.1,8.1
CC(=O)Nc1cc(C)cc(C=O)c1 + O ⇌ CC(=O)Nc1cc(C)cc(C(O)O)c1,-3.1,8.2,-6.0
CC(=O)Nc1cc(C)cc(C=O)c1 + OO ⇌ CC(=O)Nc1cc(C)cc(C(=O)O)c1 + O,-87.0,-85.6,62.8
CC(=O)Nc1cc(C)cc(C=O)c1 + ClCl ⇌ CC(=O)Nc1cc(C)cc(C=O)c1Cl + Cl,-27.4,-26.9,19.7
CC(=O)Nc1cc(C)cc(C=O)c1 + O[N+](=O)[O-] ⇌ CC(=O)Nc1cc(C=O)cc(C)c1[N+](=O)[O-] + O,-26.8,-24.4,17.8
CC(=O)Nc1cc(C)cc(C=O)c1 + C ⇌ C=O + CC(=O)Nc1cc(C)cc(C)c1,13.1,11.0,-8.1